Calculated isomers (gas phase, 298.15 K)

C6H10O4S (±0.9 kJ/mol)

| isomer | ΔH relative to the lowest isomer listed (kJ/mol) |
| --- | --- |
| CS(=O)(=O)[C@@H](O)/C=C\[C@H]1CO1 | 8 |
| CS(=O)(=O)[C@@H](O)/C=C\[C@@H]1CO1 | 6 |
| CS(=O)(=O)[C@@H](O)/C=C/[C@@H]1CO1 | 2 |
| CS(=O)(=O)[C@@H](O)/C=C/[C@H]1CO1 | 0 |

C7H8ClNOS (±2 kJ/mol)

| isomer | ΔH relative to the lowest isomer listed (kJ/mol) |
| --- | --- |
| O/N=C(\CCCl)c1cccs1 | 197 |
| COc1cncc(SC)c1Cl | 129 |
| N=C(CCl)OCc1cccs1 | 99 |
| NC(=O)C[C@@H](Cl)c1cccs1 | 0 |

C9H18N2O3 (±1 kJ/mol)

| isomer | ΔH relative to the lowest isomer listed (kJ/mol) |
| --- | --- |
| CC(=O)N[C@@H]1CCN[C@@](O)(CCO)C1 | 0 |
| CC(=O)N[C@@H]1CCN[C@](O)(CCO)C1 | 0 |

C7H9N3O (±2 kJ/mol)

| isomer | ΔH relative to the lowest isomer listed (kJ/mol) |
| --- | --- |
| C=CC/C=C/CC(=O)N=[N+]=[N-] | 252 |
| CN(Cc1ccncc1)N=O | 226 |
| C#CC[C@@H](N)C(=O)NCC#N | 161 |
| C=C[C@@H](C#N)N/C=C\C(N)=O | 77 |
| CC(=O)NC[C@@H](C#N)CC#N | 0 |

C9H9N (±0.8 kJ/mol)

| isomer | ΔH relative to the lowest isomer listed (kJ/mol) |
| --- | --- |
| C=C/C=C\c1ccncc1 | 11 |
| C=C/C=C/c1ccncc1 | 0 |

C8H12O3 (±0.9 kJ/mol)

| isomer | ΔH relative to the lowest isomer listed (kJ/mol) |
| --- | --- |
| O=C(O)[C@@H](CC1CC1)[C@@H]1CO1 | 3 |
| O=C(O)[C@@H](CC1CC1)[C@H]1CO1 | 0 |

C9H10F4OSi (±3 kJ/mol)

| isomer | ΔH relative to the lowest isomer listed (kJ/mol) |
| --- | --- |
| FC[SiH2]OCc1ccc(C(F)(F)F)cc1 | 26 |
| FCCO[SiH2]c1ccc(C(F)(F)F)cc1 | 0 |

C11H12O2S (±1 kJ/mol)

| isomer | ΔH relative to the lowest isomer listed (kJ/mol) |
| --- | --- |
| C[S@@](=O)/C=C\C(=O)Cc1ccccc1 | 9 |
| C[S@@](=O)/C=C/C(=O)Cc1ccccc1 | 0 |